Conformers, calculated (isolated molecules, atoms numbered as in the SMILES, hydrogens last, ±0.4 kJ/mol):

**C=Cc1cccc([SiH3])c1**

conformer: shape; ΔE (kJ/mol)
1: C1-C2-C3-C4 5°; 0.00
2: C1-C2-C3-C4 -171°; 0.31

**CC#Cc1cccc(-c2ccc(OC)cc2)c1**

conformer: shape | ΔE (kJ/mol)
1: C7-C8-C9-C10 142°; C11-C12-O13-C14 0° | 0.00
2: C7-C8-C9-C10 39°; C11-C12-O13-C14 179° | 0.00
3: C7-C8-C9-C10 142°; C11-C12-O13-C14 -180° | 0.04

**CC#Cc1cccc(-c2ccco2)c1**

conformer: shape; ΔE (kJ/mol)
1: C7-C8-C9-C10 179°; 0.00
2: C7-C8-C9-C10 0°; 0.29

**CC#Cc1cccc(-c2cccs2)c1**

1: C7-C8-C9-C10 153°; 0.00
2: C7-C8-C9-C10 29°; 0.16